Computed binding of pairs of molecules (isolated molecules, best geometry found, against the relaxed molecules far apart, ±0.4 kJ/mol):

pair	binding energy (kJ/mol)	closest contact
CS[C@@H]1CC1=O with c1ccoc1	18	H···O 2.53 Å
O=C=CBr with CC(=O)O	23	H···O 2.19 Å
Nc1ccn[nH]1 with CBr	23	N···H 2.53 Å
NCC[SiH3] with C1CCOC1	24	H···O 2.11 Å
CN(C)C with C[N+](=O)[O-]	25	N···H 2.49 Å
O[C@@H](S)CCl with CN	40	H···N 1.80 Å
C=CCC=O with O=c1cc[nH]c(=O)[nH]1	44	O···H 1.86 Å
O=C=NC[SiH3] with O=c1cc[nH]c(=O)[nH]1	46	O···H 1.96 Å